Computed bond lengths and angles of C[Si](C)(C)c1cc(CN)c(NC(=O)C2CCCCCCC2)cn1 (gas phase, atoms numbered as in the SMILES, hydrogens last):

{"bond": "C1-Si2", "length_angstrom": 1.864}
{"bond": "Si2-C3", "length_angstrom": 1.864}
{"bond": "Si2-C4", "length_angstrom": 1.871}
{"bond": "Si2-C5", "length_angstrom": 1.880}
{"bond": "C5:C6", "length_angstrom": 1.395}
{"bond": "C6:C7", "length_angstrom": 1.390}
{"bond": "C7-C8", "length_angstrom": 1.504}
{"bond": "C8-N9", "length_angstrom": 1.470}
{"bond": "C7:C10", "length_angstrom": 1.400}
{"bond": "C10-N11", "length_angstrom": 1.400}
{"bond": "N11-C12", "length_angstrom": 1.370}
{"bond": "C12=O13", "length_angstrom": 1.217}
{"bond": "C12-C14", "length_angstrom": 1.520}
{"bond": "C14-C15", "length_angstrom": 1.529}
{"bond": "C15-C16", "length_angstrom": 1.542}
{"bond": "C16-C17", "length_angstrom": 1.529}
{"bond": "C17-C18", "length_angstrom": 1.524}
{"bond": "C18-C19", "length_angstrom": 1.529}
{"bond": "C19-C20", "length_angstrom": 1.542}
{"bond": "C20-C21", "length_angstrom": 1.529}
{"bond": "C10:C22", "length_angstrom": 1.401}
{"bond": "C22:N23", "length_angstrom": 1.332}
{"bond": "N23:C5", "length_angstrom": 1.350}
{"bond": "C21-C14", "length_angstrom": 1.535}

{"angle": "C1-Si2-C3", "value_degrees": 110.2}
{"angle": "C1-Si2-C4", "value_degrees": 110.5}
{"angle": "C1-Si2-C5", "value_degrees": 108.4}
{"angle": "C3-Si2-C4", "value_degrees": 110.5}
{"angle": "C3-Si2-C5", "value_degrees": 108.1}
{"angle": "C4-Si2-C5", "value_degrees": 108.9}
{"angle": "Si2-C5-C6", "value_degrees": 124.9}
{"angle": "Si2-C5-N23", "value_degrees": 114.4}
{"angle": "C6-C5-N23", "value_degrees": 120.7}
{"angle": "C5-C6-C7", "value_degrees": 120.9}
{"angle": "C6-C7-C8", "value_degrees": 120.8}
{"angle": "C6-C7-C10", "value_degrees": 117.7}
{"angle": "C8-C7-C10", "value_degrees": 121.5}
{"angle": "C7-C8-N9", "value_degrees": 111.4}